Reaction thermochemistry, computed (gas phase, 298.15 K, ±3 kJ/mol)

reaction: type, reaction enthalpy (kJ/mol), Gibbs energy of reaction (kJ/mol)
C=CCOCOCc1ccco1 + [H][H] → CCCOCOCc1ccco1: hydrogenation of the C=C bond, -132, -96
C=CCOCOCc1ccco1 + Br → CC(Br)COCOCc1ccco1: addition of hydrogen bromide to the C=C bond, -84, -37
C=CCOCOCc1ccco1 + C=CC=C → C1=CCC(COCOCc2ccco2)CC1: Diels-Alder reaction with 1,3-butadiene, -170, -107
C=CCOCOCc1ccco1 + ClCl → C=CCOCOCc1ccc(Cl)o1 + Cl: chlorination of the aromatic ring, -111, -107
C=CCOCOCc1ccco1 + O → OCCCOCOCc1ccco1: addition of water to the C=C bond, -48, 2
C=CCOCOCc1ccco1 + ClCl → C=CC(Cl)OCOCc1ccco1 + Cl: chlorination of a saturated carbon, -134, -130
C=CCOCOCc1ccco1 + Br → BrCCCOCOCc1ccco1: addition of hydrogen bromide to the C=C bond, -73, -25
C=CCOCOCc1ccco1 + O[N+](=O)[O-] → C=CCOCOCc1occc1[N+](=O)[O-] + O: nitration of the aromatic ring with nitric acid, -116, -108
CC#CCOCOC + ClCl → COCOCC#CCCl + Cl: chlorination of a saturated carbon, -100, -97
CC#CCOCOC + C → CC#CC + COCOC: exchange of groups with methane, 10, 6
CC#CCOCOC + [H][H] → CC=CCOCOC: hydrogenation of the C#C bond to C=C, -169, -128
CC#CCOCOC + ClCl → CC#CC(Cl)OCOC + Cl: chlorination of a saturated carbon, -126, -123
CC#CCOCOCC(C)=O + C → CC#CC + COCOCC(C)=O: exchange of groups with methane, 10, 3
CC#CCOCOCC(C)=O + CO → CC#CCOCOCC(C)(O)OC: addition of methanol to the carbonyl group, -48, 14
CC#CCOCOCC(C)=O + C#N → CC#CCOCOCC(C)(O)C#N: addition of hydrogen cyanide to the carbonyl group, -58, -4
CC#CCOCOCC(C)=O + ClCl → CC#CCOCOCC(=O)CCl + Cl: chlorination of a saturated carbon, -102, -96
CC#CCOCOCC(C)=O + CN → CC#CCOCOCC(C)=NC + O: imine formation with methylamine, -6, 5
CC#CCOCOCC(C)=O + [H][H] → CC=CCOCOCC(C)=O: hydrogenation of the C#C bond to C=C, -168, -128
CC#CCOCOCC(C)=O + O → CC#CCOCOCC(C)(O)O: hydration of the carbonyl group, -34, 18
CC#CCOCOCC(C)=O + ClCl → CC#CCOCOC(Cl)C(C)=O + Cl: chlorination of a saturated carbon, -138, -131
CC#CCOCOCCC + C → CC#CCOCOC + CCC: exchange of groups with methane, 25, 16
CC#CCOCOCCC + [H][H] → CC=CCOCOCCC: hydrogenation of the C#C bond to C=C, -164, -124
CC#CCOCOCCC + ClCl → CC#CCOCOCC(C)Cl + Cl: chlorination of a saturated carbon, -129, -125
CC#CCOCOCCC + ClCl → CCCOCOCC#CCCl + Cl: chlorination of a saturated carbon, -96, -93
CC#CCOCOCCC(C)=O + CN → CC#CCOCOCCC(C)=NC + O: imine formation with methylamine, 7, 8
CC#CCOCOCCC(C)=O + NO → CC#CCOCOCCC(C)=NO + O: oxime formation, -40, -36
CC#CCOCOCCC(C)=O + C#N → CC#CCOCOCCC(C)(O)C#N: addition of hydrogen cyanide to the carbonyl group, -50, -2
CC#CCOCOCCC(C)=O + C → CC#CC + COCOCCC(C)=O: exchange of groups with methane, 12, 3
CC#CCOCOCCC(C)=O + ClCl → CC#CCOCOC(Cl)CC(C)=O + Cl: chlorination of a saturated carbon, -137, -137
CC#CCOCOCCC(C)=O + O → CC#CCOCOCCC(C)(O)O: hydration of the carbonyl group, -28, 22
CC#CCOCOCCC(C)=O + CO → CC#CCOCOCCC(C)(O)OC: addition of methanol to the carbonyl group, -32, 24
CC#CCOCOCCC(C)=O + [H][H] → CC=CCOCOCCC(C)=O: hydrogenation of the C#C bond to C=C, -160, -123
CC#CCOCOCP(C)C + [H][H] → CC=CCOCOCP(C)C: hydrogenation of the C#C bond to C=C, -166, -125
CC#CCOCOCP(C)C + ClCl → CC#CCOCOC(Cl)P(C)C + Cl: chlorination of a saturated carbon, -132, -129
CC#CCOCOCP(C)C + ClCl → CC#CC(Cl)OCOCP(C)C + Cl: chlorination of a saturated carbon, -120, -119
CC#CCOCOCP(C)C + C → CC#CC + COCOCP(C)C: exchange of groups with methane, 11, 3
CC(=O)CCOCOCC(=O)O + CO → COC(C)(O)CCOCOCC(=O)O: addition of methanol to the carbonyl group, -33, 24
CC(=O)CCOCOCC(=O)O + [H][H] → CC(O)CCOCOCC(=O)O: hydrogenation of the C=O bond, -46, -12
CC(=O)CCOCOCC(=O)O + C → CC + O=CCCOCOCC(=O)O: exchange of groups with methane, 38, 38
CC(=O)CCOCOCC(=O)O + ClCl → CC(=O)C(Cl)COCOCC(=O)O + Cl: chlorination of a saturated carbon, -114, -112
CC(=O)CCOCOCC(=O)O → COCOCCC(C)=O + O=C=O: loss of carbon dioxide, -31, -78
CC(=O)CCOCOCC(=O)O + ClCl → O=C(O)COCOCCC(=O)CCl + Cl: chlorination of a saturated carbon, -95, -96
CC(=O)CCOCOCC(=O)O + CN → CN=C(C)CCOCOCC(=O)O + O: imine formation with methylamine, -4, 2
CC(=O)CCOCOCC(=O)O + CN → CNC(=O)COCOCCC(C)=O + O: condensation of the acid with methylamine, -37, -34
CC(=O)COCOCOc1ccccc1 + ClCl → CC(=O)COCOCOc1ccccc1Cl + Cl: chlorination of the aromatic ring, -109, -105
CC(=O)COCOCOc1ccccc1 + C#N → CC(O)(C#N)COCOCOc1ccccc1: addition of hydrogen cyanide to the carbonyl group, -54, -5
CC(=O)COCOCOc1ccccc1 + O[N+](=O)[O-] → CC(=O)COCOCOc1cccc([N+](=O)[O-])c1 + O: nitration of the aromatic ring with nitric acid, -127, -121
CC(=O)COCOCOc1ccccc1 + C → CC(C)=O + COCOCOc1ccccc1: exchange of groups with methane, 15, 3
CC(=O)COCOCOc1ccccc1 + CO → COC(C)(O)COCOCOc1ccccc1: addition of methanol to the carbonyl group, -36, 23
CC(=O)COCOCOc1ccccc1 + ClCl → CC(=O)C(Cl)OCOCOc1ccccc1 + Cl: chlorination of a saturated carbon, -126, -122
CC(=O)COCOCOc1ccccc1 + ClCl → CC(=O)COC(Cl)OCOc1ccccc1 + Cl: chlorination of a saturated carbon, -139, -134
CC(=O)COCOCOc1ccccc1 + [H][H] → CC(O)COCOCOc1ccccc1: hydrogenation of the C=O bond, -64, -26
CC(=O)COCOCc1ccccc1 + ClCl → O=C(CCl)COCOCc1ccccc1 + Cl: chlorination of a saturated carbon, -112, -106
CC(=O)COCOCc1ccccc1 + O[N+](=O)[O-] → CC(=O)COCOCc1ccccc1[N+](=O)[O-] + O: nitration of the aromatic ring with nitric acid, -121, -113
CC(=O)COCOCc1ccccc1 + CN → CN=C(C)COCOCc1ccccc1 + O: imine formation with methylamine, -8, -1
CC(=O)COCOCc1ccccc1 + O → CC(O)(O)COCOCc1ccccc1: hydration of the carbonyl group, -34, 16
CC(=O)COCOCc1ccccc1 + C#N → CC(O)(C#N)COCOCc1ccccc1: addition of hydrogen cyanide to the carbonyl group, -57, -8
CC(=O)COCOCc1ccccc1 + C → CC(C)=O + COCOCc1ccccc1: exchange of groups with methane, 12, -2
CC(=O)COCOCc1ccccc1 + CO → COC(C)(O)COCOCc1ccccc1: addition of methanol to the carbonyl group, -44, 14
CC(=O)COCOCc1ccccc1 + O[N+](=O)[O-] → CC(=O)COCOCc1ccc([N+](=O)[O-])cc1 + O: nitration of the aromatic ring with nitric acid, -131, -124
CC(=O)NCOCOCC#N + C → CC + N#CCOCOCNC=O: exchange of groups with methane, 33, 34
CC(=O)NCOCOCC#N + C → CC#N + COCOCNC(C)=O: exchange of groups with methane, -2, -9
CC(=O)NCOCOCC#N + O → CC(=O)O + N#CCOCOCN: hydrolysis of the C(=O)-N bond, 10, 5
CC(=O)NCOCOCC#N + ClCl → CC(=O)NCOCOC(Cl)C#N + Cl: chlorination of a saturated carbon, -109, -105
CC(=O)NCOCOCC#N + ClCl → N#CCOCOCNC(=O)CCl + Cl: chlorination of a saturated carbon, -113, -105
CC(=O)NCOCOCC#N + O → CC(=O)NCOCOCC(N)=O: addition of water to the C≡N bond, -87, -35
CC(=O)NCOCOCN + ClCl → CC(=O)NCOCOC(N)Cl + Cl: chlorination of a saturated carbon, -139, -136
CC(=O)NCOCOCN + C → CC + NCOCOCNC=O: exchange of groups with methane, 40, 39
CC(=O)NCOCOCN + ClCl → CC(=O)NC(Cl)OCOCN + Cl: chlorination of a saturated carbon, -118, -119
CC(=O)NCOCOCN + O → CC(=O)O + NCOCOCN: hydrolysis of the C(=O)-N bond, 26, 16
CC(=O)NCOCOC[N+](=O)[O-] + ClCl → CC(=O)NC(Cl)OCOC[N+](=O)[O-] + Cl: chlorination of a saturated carbon, -128, -127
CC(=O)NCOCOC[N+](=O)[O-] + ClCl → CC(=O)NCOCOC(Cl)[N+](=O)[O-] + Cl: chlorination of a saturated carbon, -99, -96
CC(=O)NCOCOC[N+](=O)[O-] + O → CC(=O)O + NCOCOC[N+](=O)[O-]: hydrolysis of the C(=O)-N bond, 21, 11
CC(=O)NCOCOC[N+](=O)[O-] + 3 [H][H] → CC(=O)NCOCOCN + 2 O: reduction of the nitro group with hydrogen, -451, -440
CC(=O)NCOCOC[N+](=O)[O-] + C → CC + O=CNCOCOC[N+](=O)[O-]: exchange of groups with methane, 46, 41